Deprotonation enthalpies of OCCc1cc(-c2ccc(Cl)cc2)no1 (calculated, gas phase, 298.15 K, ±3 kJ/mol)

| ion formed | atom | deprotonation enthalpy (kJ/mol) |
| --- | --- | --- |
| [O-]CCc1cc(-c2ccc(Cl)cc2)no1 | O | 1511 |